Calculated bond strengths (gas phase, 298.15 K, some bonds left out, machine-learned potential, ±0.6 kcal/mol)

**CCC(C)(CC(=O)O)c1ccnc(C(C)n2nccn2)c1**

bond	radicals formed	bond dissociation enthalpy (kcal/mol)
C-C	CC[C](C)c1ccnc(C(C)n2nccn2)c1 + [CH2]C(=O)O	72.4
C-C	[CH2]C (ethyl radical) + C[C](CC(=O)O)c1ccnc(C(C)n2nccn2)c1	76.7
C-C	CCC(C)(CC(=O)O)c1ccnc([CH]n2nccn2)c1 + [CH3] (methyl radical)	78.5
C-C	CC[C](CC(=O)O)c1ccnc(C(C)n2nccn2)c1 + [CH3] (methyl radical)	79.3
C-H	CCC(C)(CC(=O)O)c1ccnc([C](C)n2nccn2)c1 + [H] (hydrogen atom)	86.6
C-C	[CH3] (methyl radical) + [CH2]C(C)(CC(=O)O)c1ccnc(C(C)n2nccn2)c1	89.7
C-C	CCC(C)(CC(=O)O)c1c[c]ncc1 + C[CH]n1nccn1	94.1
C-C	[CH2]C(C)(CC)c1ccnc(C(C)n2nccn2)c1 + O=[C]O	94.1
C-H	CCC(C)([CH]C(=O)O)c1ccnc(C(C)n2nccn2)c1 + [H] (hydrogen atom)	96.2
C-H	C[CH]C(C)(CC(=O)O)c1ccnc(C(C)n2nccn2)c1 + [H] (hydrogen atom)	98.5
C-C	CC[C](C)CC(=O)O + CC(c1c[c]ccn1)n1nccn1	100.7
C-H	[CH2]CC(C)(CC(=O)O)c1ccnc(C(C)n2nccn2)c1 + [H] (hydrogen atom)	101.2
C-H	[CH2]C(CC)(CC(=O)O)c1ccnc(C(C)n2nccn2)c1 + [H] (hydrogen atom)	102.3
C-H	[CH2]C(c1cc(C(C)(CC)CC(=O)O)ccn1)n1nccn1 + [H] (hydrogen atom)	103.3
C-H	CCC(C)(CC(=O)O)c1c[c]nc(C(C)n2nccn2)c1 + [H] (hydrogen atom)	107.4
C-O	CCC(C)(C[C]=O)c1ccnc(C(C)n2nccn2)c1 + [OH] (hydroxyl radical)	110.3
O-H	CCC(C)(CC([O])=O)c1ccnc(C(C)n2nccn2)c1 + [H] (hydrogen atom)	110.7
C-H	CCC(C)(CC(=O)O)c1[c]c(C(C)n2nccn2)ncc1 + [H] (hydrogen atom)	111.4
C-H	CCC(C)(CC(=O)O)c1[c]cnc(C(C)n2nccn2)c1 + [H] (hydrogen atom)	112.6
C-H	CCC(C)(CC(=O)O)c1ccnc(C(C)n2n[c]cn2)c1 + [H] (hydrogen atom)	120.2

**CCC(C)(CS(N)(=O)=O)c1nccnn1**

bond	radicals formed	bond dissociation enthalpy (kcal/mol)
C-C	[CH2]C (ethyl radical) + C[C](CS(N)(=O)=O)c1nccnn1	74.7
C-S	[CH2]C(C)(CC)c1nccnn1 + N[S](=O)=O	75.4
C-C	CC[C](CS(N)(=O)=O)c1nccnn1 + [CH3] (methyl radical)	76.0
N-S	CCC(C)(C[S](=O)=O)c1nccnn1 + [NH2] (amino radical)	77.2
C-C	[CH3] (methyl radical) + [CH2]C(C)(CS(N)(=O)=O)c1nccnn1	90.4
C-C	CC[C](C)CS(N)(=O)=O + [c]1nccnn1	98.1
C-H	CCC(C)([CH]S(N)(=O)=O)c1nccnn1 + [H] (hydrogen atom)	99.5
C-H	C[CH]C(C)(CS(N)(=O)=O)c1nccnn1 + [H] (hydrogen atom)	99.9
C-H	[CH2]CC(C)(CS(N)(=O)=O)c1nccnn1 + [H] (hydrogen atom)	101.2
C-H	[CH2]C(CC)(CS(N)(=O)=O)c1nccnn1 + [H] (hydrogen atom)	102.5
C-H	CCC(C)(CS(N)(=O)=O)c1n[c]cnn1 + [H] (hydrogen atom)	105.0
N-H	CCC(C)(CS([NH])(=O)=O)c1nccnn1 + [H] (hydrogen atom)	106.3
C-H	CCC(C)(CS(N)(=O)=O)c1nc[c]nn1 + [H] (hydrogen atom)	109.6

**CCC(C)(S)c1nnoc1Br**

bond	radicals formed	bond dissociation enthalpy (kcal/mol)
C-S	CC[C](C)c1nnoc1Br + [SH] (sulfanyl radical)	61.6
C-C	[CH2]C (ethyl radical) + C[C](S)c1nnoc1Br	73.6
C-C	CC[C](S)c1nnoc1Br + [CH3] (methyl radical)	74.5
S-H	CCC(C)([S])c1nnoc1Br + [H] (hydrogen atom)	87.6
C-C	[CH3] (methyl radical) + [CH2]C(C)(S)c1nnoc1Br	90.0
C-H	C[CH]C(C)(S)c1nnoc1Br + [H] (hydrogen atom)	98.3
C-H	[CH2]C(S)(CC)c1nnoc1Br + [H] (hydrogen atom)	100.8
C-H	[CH2]CC(C)(S)c1nnoc1Br + [H] (hydrogen atom)	101.5
C-C	CC[C](C)S + Brc1[c]nno1	106.6

**CCC(C)c1nnns1**

bond	radicals formed	bond dissociation enthalpy (kcal/mol)
C-C	[CH2]C (ethyl radical) + C[CH]c1nnns1	77.5
C-C	CC[CH]c1nnns1 + [CH3] (methyl radical)	78.8
C-H	CC[C](C)c1nnns1 + [H] (hydrogen atom)	85.7
C-C	[CH3] (methyl radical) + [CH2]C(C)c1nnns1	90.6
C-H	C[CH]C(C)c1nnns1 + [H] (hydrogen atom)	99.2
C-H	[CH2]CC(C)c1nnns1 + [H] (hydrogen atom)	102.0
C-H	[CH2]C(CC)c1nnns1 + [H] (hydrogen atom)	102.3
C-C	C[CH]CC + [c]1nnns1	108.3

**CCC(C)n1ncnn1**

bond	radicals formed	bond dissociation enthalpy (kcal/mol)
C-C	[CH2]C (ethyl radical) + C[CH]n1ncnn1	84.4
C-C	CC[CH]n1ncnn1 + [CH3] (methyl radical)	85.8
C-C	[CH3] (methyl radical) + [CH2]C(C)n1ncnn1	92.3
C-H	CC[C](C)n1ncnn1 + [H] (hydrogen atom)	93.0
C-H	C[CH]C(C)n1ncnn1 + [H] (hydrogen atom)	100.1
C-H	[CH2]CC(C)n1ncnn1 + [H] (hydrogen atom)	101.9
C-H	[CH2]C(CC)n1ncnn1 + [H] (hydrogen atom)	103.4
C-N	C[CH]CC + C1=N[N]N=N1	104.5
C-H	CCC(C)n1n[c]nn1 + [H] (hydrogen atom)	120.9

**CCC(CCc1nnn(C(=O)n2ccnc2)n1)n1cnnn1**

bond	radicals formed	bond dissociation enthalpy (kcal/mol)
C-N	CCC(CCc1nnn([C]=O)n1)n1cnnn1 + C1=CN=C[N]1	85.5
C-C	[CH2]C(CC)n1cnnn1 + [CH2]c1nnn(C(=O)n2ccnc2)n1	86.1
C-C	[CH2]C (ethyl radical) + O=C(n1ccnc1)n1nnc(CC[CH]n2cnnn2)n1	86.6
C-C	CC[CH]n1cnnn1 + [CH2]Cc1nnn(C(=O)n2ccnc2)n1	90.0
C-C	[CH3] (methyl radical) + [CH2]C(CCc1nnn(C(=O)n2ccnc2)n1)n1cnnn1	92.2
C-H	CCC(C[CH]c1nnn(C(=O)n2ccnc2)n1)n1cnnn1 + [H] (hydrogen atom)	92.6
C-N	CCC(CCC1=N[N]N=N1)n1cnnn1 + O=[C]n1ccnc1	94.5
C-H	CC[C](CCc1nnn(C(=O)n2ccnc2)n1)n1cnnn1 + [H] (hydrogen atom)	95.0
C-H	C[CH]C(CCc1nnn(C(=O)n2ccnc2)n1)n1cnnn1 + [H] (hydrogen atom)	100.3
C-H	CCC([CH]Cc1nnn(C(=O)n2ccnc2)n1)n1cnnn1 + [H] (hydrogen atom)	101.1
C-H	[CH2]CC(CCc1nnn(C(=O)n2ccnc2)n1)n1cnnn1 + [H] (hydrogen atom)	102.0
C-N	CC[CH]CCc1nnn(C(=O)n2ccnc2)n1 + C1=NN=N[N]1	103.9
C-H	CCC(CCc1nnn(C(=O)n2[c]ncc2)n1)n1cnnn1 + [H] (hydrogen atom)	117.7
C-H	CCC(CCc1nnn(C(=O)n2c[c]nc2)n1)n1cnnn1 + [H] (hydrogen atom)	118.2
C-C	[CH2]CC(CC)n1cnnn1 + O=C(n1ccnc1)n1n[c]nn1	119.2
C-H	CCC(CCc1nnn(C(=O)n2ccnc2)n1)n1[c]nnn1 + [H] (hydrogen atom)	121.7
C-H	CCC(CCc1nnn(C(=O)n2[c]cnc2)n1)n1cnnn1 + [H] (hydrogen atom)	121.9

**CCC(CO)ON(c1nncc2c1CNCS2)C(O)OC(F)(F)F**

bond	radicals formed	bond dissociation enthalpy (kcal/mol)
N-O	CCC([O])CO + OC([N]c1nncc2c1CNCS2)OC(F)(F)F	46.0
C-O	CC[CH]CO + [O]N(c1nncc2c1CNCS2)C(O)OC(F)(F)F	56.8
C-N	CCC(CO)O[N]c1nncc2c1CNCS2 + O[CH]OC(F)(F)F	67.3
C-H	CCC(CO)ON(c1nncc2c1[CH]NCS2)C(O)OC(F)(F)F + [H] (hydrogen atom)	76.3
C-N	CCC(CO)O[N]C(O)OC(F)(F)F + [c]1nncc2c1CNCS2	81.5
C-C	CC[CH]ON(c1nncc2c1CNCS2)C(O)OC(F)(F)F + [CH2]O	84.7
C-C	[CH2]C (ethyl radical) + OC[CH]ON(c1nncc2c1CNCS2)C(O)OC(F)(F)F	88.2
C-C	[CH3] (methyl radical) + [CH2]C(CO)ON(c1nncc2c1CNCS2)C(O)OC(F)(F)F	90.0
C-H	CCC(CO)ON(c1nncc2c1CN[CH]S2)C(O)OC(F)(F)F + [H] (hydrogen atom)	90.9
C-O	[CH2]C(CC)ON(c1nncc2c1CNCS2)C(O)OC(F)(F)F + [OH] (hydroxyl radical)	94.7
C-H	CCC([CH]O)ON(c1nncc2c1CNCS2)C(O)OC(F)(F)F + [H] (hydrogen atom)	94.9
N-H	CCC(CO)ON(c1nncc2c1C[N]CS2)C(O)OC(F)(F)F + [H] (hydrogen atom)	96.5
C-H	CC[C](CO)ON(c1nncc2c1CNCS2)C(O)OC(F)(F)F + [H] (hydrogen atom)	96.8
C-H	CCC(CO)ON([C](O)OC(F)(F)F)c1nncc2c1CNCS2 + [H] (hydrogen atom)	97.6
C-O	CCC(CO)ON([CH]O)c1nncc2c1CNCS2 + [O]C(F)(F)F	98.5
C-H	C[CH]C(CO)ON(c1nncc2c1CNCS2)C(O)OC(F)(F)F + [H] (hydrogen atom)	99.5
C-O	CCC(CO)ON([CH]OC(F)(F)F)c1nncc2c1CNCS2 + [OH] (hydroxyl radical)	100.4
C-H	[CH2]CC(CO)ON(c1nncc2c1CNCS2)C(O)OC(F)(F)F + [H] (hydrogen atom)	101.5
C-O	CCC(CO)ON(c1nncc2c1CNCS2)C([O])O + F[C](F)F	103.9
O-H	CCC(C[O])ON(c1nncc2c1CNCS2)C(O)OC(F)(F)F + [H] (hydrogen atom)	106.6
C-H	CCC(CO)ON(c1nn[c]c2c1CNCS2)C(O)OC(F)(F)F + [H] (hydrogen atom)	109.8
O-H	CCC(CO)ON(c1nncc2c1CNCS2)C([O])OC(F)(F)F + [H] (hydrogen atom)	112.2
C-F	CCC(CO)ON(c1nncc2c1CNCS2)C(O)O[C](F)F + [F] (fluorine atom)	126.5